**Computed reaction enthalpies from bond strengths (isolated molecules, 298.15 K, bond dissociation enthalpies in kJ/mol, ±2 kJ/mol)**

CC(C)CC(Cl)CCO + Cl -> OCCC(Cl)Cl + CC(C)C
Broken: C-C in CC(C)CC(Cl)CCO 370, Cl-H in Cl 431
Formed: C-Cl in OCCC(Cl)Cl 337, C-H in CC(C)C 426
ΔH = 801 - 763 = 38 kJ/mol

CC(C)CC(Cl)Oc1ccccc1 + ClCl -> CC(C)CCl + ClC(Cl)Oc1ccccc1
Broken: C-C in CC(C)CC(Cl)Oc1ccccc1 377, Cl-Cl in ClCl 242
Formed: C-Cl in CC(C)CCl 358, C-Cl in ClC(Cl)Oc1ccccc1 324
ΔH = 619 - 682 = -63 kJ/mol